Computed electron affinities of radicals (gas phase, 298.15 K, from a machine-learned potential, ±2 kJ/mol)

{"radical": "CS(=O)(=O)[CH]NS(=O)(=O)CC(N)=O", "anion": "CS(=O)(=O)[CH-]NS(=O)(=O)CC(N)=O", "electron_affinity_kj_per_mol": 259.7}
{"radical": "CS(=O)(=O)[CH]NS(=O)(=O)CC=O", "anion": "CS(=O)(=O)[CH-]NS(=O)(=O)CC=O", "electron_affinity_kj_per_mol": 261.0}
{"radical": "CS(=O)(=O)[CH]NS(=O)(=O)CC(=O)O", "anion": "CS(=O)(=O)[CH-]NS(=O)(=O)CC(=O)O", "electron_affinity_kj_per_mol": 266.1}
{"radical": "CS(=O)(=O)[CH]NS(=O)(=O)CC(F)(F)F", "anion": "CS(=O)(=O)[CH-]NS(=O)(=O)CC(F)(F)F", "electron_affinity_kj_per_mol": 270.2}
{"radical": "[CH2]S(=O)(=O)CNS(=O)(=O)CC(=O)O", "anion": "[CH2-]S(=O)(=O)CNS(=O)(=O)CC(=O)O", "electron_affinity_kj_per_mol": 292.5}
{"radical": "[CH2]S(=O)(=O)CNS(=O)(=O)CC=O", "anion": "[CH2-]S(=O)(=O)CNS(=O)(=O)CC=O", "electron_affinity_kj_per_mol": 293.1}
{"radical": "[CH2]S(=O)(=O)CNS(=O)(=O)CC(F)(F)F", "anion": "[CH2-]S(=O)(=O)CNS(=O)(=O)CC(F)(F)F", "electron_affinity_kj_per_mol": 306.7}
{"radical": "[CH2]S(=O)(=O)CNS(=O)(=O)CC(N)=O", "anion": "[CH2-]S(=O)(=O)CNS(=O)(=O)CC(N)=O", "electron_affinity_kj_per_mol": 321.3}
{"radical": "CS(=O)(=O)CNS(=O)(=O)[CH]C(N)=O", "anion": "CS(=O)(=O)CNS(=O)(=O)[CH-]C(N)=O", "electron_affinity_kj_per_mol": 329.2}
{"radical": "CS(=O)(=O)CNS(=O)(=O)[CH]C(F)(F)F", "anion": "CS(=O)(=O)CNS(=O)(=O)[CH-]C(F)(F)F", "electron_affinity_kj_per_mol": 337.5}
{"radical": "CS(=O)(=O)CNS(=O)(=O)[CH]C=O", "anion": "CS(=O)(=O)CNS(=O)(=O)[CH-]C=O", "electron_affinity_kj_per_mol": 346.1}
{"radical": "CS(=O)(=O)CNS(=O)(=O)[CH]C(=O)O", "anion": "CS(=O)(=O)CNS(=O)(=O)[CH-]C(=O)O", "electron_affinity_kj_per_mol": 360.1}
{"radical": "CS(=O)(=O)CNS(=O)(=O)CC([NH])=O", "anion": "CS(=O)(=O)CNS(=O)(=O)CC([NH-])=O", "electron_affinity_kj_per_mol": 398.7}
{"radical": "CS(=O)(=O)C[N]S(=O)(=O)CC=O", "anion": "CS(=O)(=O)C[N-]S(=O)(=O)CC=O", "electron_affinity_kj_per_mol": 399.3}
{"radical": "CS(=O)(=O)C[N]S(=O)(=O)CC(F)(F)F", "anion": "CS(=O)(=O)C[N-]S(=O)(=O)CC(F)(F)F", "electron_affinity_kj_per_mol": 410.1}
{"radical": "CS(=O)(=O)C[N]S(=O)(=O)CC(N)=O", "anion": "CS(=O)(=O)C[N-]S(=O)(=O)CC(N)=O", "electron_affinity_kj_per_mol": 411.7}
{"radical": "CS(=O)(=O)C[N]S(=O)(=O)CC(=O)O", "anion": "CS(=O)(=O)C[N-]S(=O)(=O)CC(=O)O", "electron_affinity_kj_per_mol": 430.6}
{"radical": "CS(=O)(=O)CNS(=O)(=O)CC([O])=O", "anion": "CS(=O)(=O)CNS(=O)(=O)CC(=O)[O-]", "electron_affinity_kj_per_mol": 454.7}